**Calculated vibrations (isolated molecules, harmonic)**

CSc1nc([C@@H](/C=N\O)c2ccccc2P(C)C)cs1, C14H17N2OPS2

Vibrational wavenumbers, cm⁻¹: 15, 30, 46, 48, 60, 68, 90, 100, 134, 145, 159, 175, 188, 197, 211, 214, 231, 236, 265, 280, 302, 317, 345, 388, 395, 426, 466, 482, 505, 537, 558, 609, 641, 670, 689, 700, 704, 725, 738, 742, 749, 762, 806, 827, 840, 880, 887, 892, 901, 915, 918, 966, 968, 983, 991, 996, 1002, 1057, 1072, 1081, 1099, 1152, 1164, 1178, 1211, 1245, 1272, 1297, 1314, 1320, 1330, 1330, 1356, 1357, 1381, 1457, 1463, 1464, 1466, 1472, 1475, 1480, 1484, 1508, 1555, 1612, 1637, 1698, 3028, 3030, 3033, 3062, 3115, 3116, 3125, 3127, 3163, 3168, 3170, 3177, 3189, 3203, 3219, 3253, 3846
Zero-point energy: 7.757 eV
Entropy at 298.15 K (vibrations below 60 cm^-1 counted as 60): 642.3 J/(mol K)
Rotational constants (GHz): 0.398, 0.180, 0.166

COC(=O)[C@@H](CCN)C(=O)NCC1CC1, C10H18N2O3

Vibrational wavenumbers, cm⁻¹: 24, 34, 57, 61, 75, 78, 116, 133, 161, 169, 195, 232, 264, 271, 301, 318, 354, 363, 382, 407, 495, 560, 655, 681, 731, 757, 768, 781, 795, 798, 825, 860, 868, 909, 923, 961, 987, 1003, 1045, 1052, 1075, 1077, 1086, 1107, 1126, 1140, 1158, 1183, 1185, 1199, 1207, 1229, 1237, 1248, 1301, 1317, 1336, 1358, 1391, 1397, 1401, 1409, 1415, 1469, 1481, 1487, 1491, 1496, 1497, 1507, 1520, 1596, 1657, 1729, 1769, 3023, 3050, 3050, 3069, 3072, 3108, 3116, 3118, 3144, 3153, 3154, 3165, 3187, 3231, 3246, 3497, 3565, 3590
Zero-point energy: 7.765 eV
Entropy at 298.15 K (vibrations below 60 cm^-1 counted as 60): 548.3 J/(mol K)
Rotational constants (GHz): 0.739, 0.409, 0.317

CNc1nnc(C(=O)N/C=N/[C@@H]2CC[C@@H]3CC[C@@H]3C2)cc1S, C15H21N5OS

Vibrational wavenumbers, cm⁻¹: 16, 22, 29, 47, 64, 81, 119, 136, 141, 155, 169, 174, 176, 193, 205, 228, 275, 292, 305, 311, 358, 364, 382, 403, 431, 436, 467, 484, 509, 543, 562, 578, 597, 612, 659, 684, 706, 741, 757, 762, 798, 801, 845, 870, 889, 901, 932, 936, 947, 953, 965, 973, 982, 1000, 1008, 1050, 1066, 1075, 1094, 1106, 1116, 1124, 1141, 1154, 1158, 1164, 1175, 1213, 1223, 1234, 1238, 1246, 1257, 1264, 1275, 1276, 1294, 1308, 1329, 1337, 1348, 1358, 1363, 1377, 1379, 1386, 1405, 1437, 1473, 1483, 1488, 1490, 1492, 1503, 1512, 1513, 1538, 1543, 1600, 1617, 1722, 1754, 2675, 2968, 3030, 3033, 3040, 3046, 3046, 3054, 3059, 3064, 3080, 3088, 3092, 3108, 3112, 3125, 3125, 3159, 3217, 3578, 3606
Zero-point energy: 9.669 eV
Entropy at 298.15 K (vibrations below 60 cm^-1 counted as 60): 632.2 J/(mol K)
Rotational constants (GHz): 0.710, 0.073, 0.069